**Computed enthalpies of isomers of C10H17NO3 (gas phase, 298.15 K, ±0.01 eV)**

isomer	enthalpy above the lowest of these (eV)
CC(=O)O[C@@H]1CCC(=O)[C@@H](N(C)C)C1	0.000
CC(=O)O[C@@H]1CCC(=O)[C@H](N(C)C)C1	0.013